Proton affinities (calculated, isolated molecules, 298.15 K, machine-learned potential, ±0.5 kcal/mol)

COOC(=O)Cc1ccc(F)cc1

ion formed: atom, proton affinity (kcal/mol)
COOC(=[OH+])Cc1ccc(F)cc1: O, 199.1

COOC(=O)Cc1ccc(N)cc1

COOC(=O)Cc1ccc([NH3+])cc1: N, 210.4
COOC(=[OH+])Cc1ccc(N)cc1: O, 206.6

COOC(=O)Cc1ccco1

COOC(=[OH+])Cc1ccco1: O, 201.8
CO[OH+]C(=O)Cc1ccco1: O, 182.2

COOC(=O)Cc1ccncc1

COOC(=O)Cc1cc[nH+]cc1: N, 224.8
COOC(=[OH+])Cc1ccncc1: O, 196.2

C#CCC(=O)OO[N+](=O)[O-]

C#CCC(=[OH+])OO[N+](=O)[O-]: O, 182.8